Distorted molecules, computed positions (Å) and forces (eV/Å, ±0.009). Atoms in the order of the SMILES, hydrogens last

C#CNC(C)=O:

Energy above the relaxed shape: 0.635 eV

atom x y z Fx Fy Fz
C1 -1.341 -0.841 1.728 -3.335 -4.336 2.446
C2 -0.709 -0.020 1.198 1.065 2.222 -0.309
N3 -0.040 0.988 0.723 2.200 -2.872 -5.043
C4 0.712 0.814 -0.517 -1.134 0.518 0.830
C5 0.564 -0.497 -1.219 -0.246 -0.581 -1.355
O6 1.295 1.746 -0.992 0.497 0.602 0.125
H7 -1.986 -1.605 2.162 0.706 0.719 -0.432
H8 0.073 1.826 1.123 0.255 3.502 2.003
H9 0.912 -1.341 -0.580 -0.281 0.542 -0.668
H10 1.106 -0.438 -2.250 -0.843 -0.154 2.157
H11 -0.539 -0.619 -1.423 1.115 -0.160 0.246

C=C(C)[C@H]1O[C@@H]1Cc1ccccc1:

Energy above the relaxed shape: 0.265 eV

atom x y z Fx Fy Fz
C1 1.550 -2.017 -2.847 0.046 0.029 -0.020
C2 1.035 -0.880 -2.378 -0.021 -0.075 -0.181
C3 1.757 0.432 -2.380 -0.011 0.030 0.026
C4 -0.326 -0.838 -1.790 0.104 -0.734 0.902
O5 -1.044 -2.066 -1.664 0.678 0.131 0.582
C6 -0.550 -1.448 -0.430 -4.651 2.978 -3.187
C7 -1.691 -0.844 0.420 0.951 -0.536 0.105
C8 -1.111 0.187 1.351 -0.082 0.016 0.060
C9 -0.995 1.518 0.949 -0.006 -0.016 -0.027
C10 -0.409 2.464 1.781 0.025 0.014 0.028
C11 0.076 2.089 3.030 -0.014 0.010 -0.001
C12 -0.035 0.766 3.441 0.027 -0.007 0.017
C13 -0.624 -0.178 2.605 0.003 0.038 -0.013
H14 0.974 -2.931 -2.827 -0.009 0.002 -0.003
H15 2.549 -2.044 -3.260 -0.002 -0.005 0.021
H16 1.218 1.171 -2.975 0.003 -0.007 0.005
H17 2.759 0.327 -2.788 0.020 -0.009 -0.015
H18 1.835 0.832 -1.366 -0.005 -0.002 -0.006
H19 -0.945 0.000 -2.106 0.016 0.021 0.238
H20 0.208 -1.908 0.032 2.789 -1.788 1.599
H21 -2.466 -0.408 -0.210 0.227 -0.107 -0.176
H22 -2.145 -1.655 0.991 -0.069 0.039 0.048
H23 -1.372 1.814 -0.022 -0.002 -0.001 0.009
H24 -0.331 3.492 1.458 -0.002 0.005 -0.005
H25 0.531 2.824 3.680 -0.004 -0.008 -0.005
H26 0.334 0.467 4.413 -0.006 0.002 -0.010
H27 -0.712 -1.206 2.931 -0.007 -0.019 0.014

C=C/C=C(\C(=O)C1CC1)C(C)(C)C:

Energy above the relaxed shape: 0.480 eV

atom x y z Fx Fy Fz
C1 -0.943 0.568 -3.694 0.773 0.109 0.240
C2 -0.938 0.221 -2.382 0.563 1.187 -1.666
C3 0.011 0.773 -1.446 1.077 1.385 -0.244
C4 0.040 0.534 -0.123 0.225 -0.181 -0.483
C5 -0.918 -0.485 0.383 -0.094 -0.397 2.078
O6 -1.708 -0.242 1.294 0.221 0.292 -0.690
C7 -0.774 -1.899 -0.052 -0.696 0.549 -0.398
C8 -2.091 -2.656 -0.133 1.502 -0.383 1.419
C9 -1.052 -2.979 0.940 -0.368 0.202 0.266
C10 1.037 1.145 0.868 -0.563 0.878 -0.813
C11 2.154 1.922 0.140 -0.813 0.311 0.243
C12 1.682 0.046 1.653 -1.097 -0.238 3.581
C13 0.259 2.124 1.792 1.058 0.578 -1.306
H14 -1.653 0.154 -4.405 0.103 0.139 0.266
H15 -0.159 1.246 -4.097 -0.694 -0.529 0.335
H16 -1.708 -0.400 -2.040 -0.905 -0.942 0.554
H17 0.721 1.542 -1.856 -0.760 -0.943 0.298
H18 -0.042 -2.089 -0.798 0.384 -0.144 -0.532
H19 -2.143 -3.398 -0.869 -0.387 -0.625 -1.083
H20 -2.977 -2.158 0.203 -0.147 0.195 -0.026
H21 -0.423 -3.867 0.877 -0.422 0.202 -0.149
H22 -1.279 -2.638 1.945 0.029 -0.037 -0.157
H23 2.680 1.277 -0.543 0.278 -0.252 -0.289
H24 2.860 2.297 0.885 -0.108 0.044 -0.135
H25 1.734 2.766 -0.430 0.263 -0.205 0.265
H26 2.213 -0.664 1.080 0.647 -0.657 -0.836
H27 0.894 -0.539 2.274 1.182 0.877 -1.030
H28 2.374 0.484 2.439 -0.620 -0.465 -0.960
H29 0.980 2.552 2.492 -0.229 0.047 0.130
H30 -0.529 1.621 2.278 -0.785 -0.535 0.753
H31 -0.191 2.939 1.183 0.384 -0.460 0.367

FCCCCS:

Energy above the relaxed shape: 10.894 eV

atom x y z Fx Fy Fz
F1 -1.122 1.238 -2.323 1.912 0.334 0.973
C2 0.272 1.236 -1.469 8.189 11.251 -38.512
C3 0.044 0.960 -0.448 -3.110 -16.277 32.497
C4 -0.603 -0.502 -0.106 9.696 2.776 5.473
C5 -0.438 -0.967 1.658 -3.957 0.623 -6.004
S6 1.128 -0.951 2.283 2.548 -2.882 -1.095
H7 0.804 2.417 -1.729 -1.733 -3.310 0.672
H8 0.847 0.487 -2.120 -0.762 1.190 0.623
H9 -0.315 1.475 0.225 -4.513 6.091 5.738
H10 1.095 0.948 0.141 -1.340 -0.567 -1.271
H11 -1.328 -0.815 -0.601 -7.686 -1.625 -3.571
H12 0.107 -1.238 -0.450 1.020 -0.184 -0.277
H13 -1.100 -0.286 2.083 -0.377 1.701 1.511
H14 -1.224 -1.680 1.342 1.404 -1.581 1.532
H15 1.730 -2.125 1.457 -1.293 2.459 1.707

C#C[C@H]1C[C@@H]1/C=C/C1CC1:

Energy above the relaxed shape: 0.173 eV

atom x y z Fx Fy Fz
C1 -0.595 2.588 3.918 -0.907 1.365 2.248
C2 -0.173 1.988 2.994 1.153 -1.702 -2.817
C3 0.309 1.251 1.838 0.195 0.348 0.035
C4 1.139 0.002 2.024 0.178 -0.161 1.482
C5 -0.248 -0.124 1.519 -0.472 0.050 0.508
C6 -0.535 -0.472 0.126 -0.817 0.149 -0.582
C7 0.289 -1.112 -0.696 0.498 -0.206 -0.331
C8 0.063 -1.454 -2.132 -0.703 1.449 0.993
C9 -0.999 -0.722 -2.909 -1.443 0.389 0.424
C10 0.419 -0.454 -3.180 0.914 0.305 -0.867
H11 -0.934 3.114 4.773 -0.057 0.047 0.026
H12 0.618 1.824 0.973 -0.242 0.190 0.117
H13 1.337 -0.269 3.073 -0.142 0.028 -0.687
H14 1.971 -0.143 1.364 0.096 -0.019 -0.231
H15 -1.020 -0.429 2.233 0.400 -0.020 -0.200
H16 -1.517 -0.162 -0.239 0.181 -0.142 0.088
H17 1.260 -1.376 -0.297 0.131 -0.220 -0.027
H18 0.197 -2.457 -2.401 0.260 -1.247 -0.234
H19 -1.600 -1.263 -3.620 0.157 -0.206 -0.145
H20 -1.593 0.064 -2.415 0.557 -0.497 -0.134
H21 0.803 0.499 -2.871 0.132 0.189 0.243
H22 0.853 -0.800 -4.111 -0.069 -0.090 0.093

CSc1cccnc1C(=O)OO:

Energy above the relaxed shape: 0.298 eV

atom x y z Fx Fy Fz
C1 -0.804 -1.902 -1.788 0.000 -0.005 -0.016
S2 -1.003 -0.105 -1.845 -0.004 0.020 -0.012
C3 0.263 0.385 -0.712 0.019 -0.012 -0.070
C4 1.510 0.805 -1.167 -0.061 0.010 0.356
C5 2.456 1.237 -0.248 0.495 0.349 1.694
C6 2.178 1.271 1.159 -4.737 -2.231 -4.968
N7 0.931 0.857 1.562 1.336 0.535 0.435
C8 0.039 0.437 0.667 0.520 0.192 0.041
C9 -1.260 -0.034 1.243 0.023 0.028 0.047
O10 -1.647 -1.177 1.279 -0.014 -0.023 -0.002
O11 -1.953 0.989 1.753 -0.004 -0.003 -0.009
O12 -3.179 0.519 2.339 0.002 -0.025 -0.001
H13 0.195 -2.185 -2.109 0.000 0.005 -0.001
H14 -1.534 -2.303 -2.488 0.008 -0.001 0.012
H15 -1.012 -2.270 -0.788 -0.002 -0.009 0.013
H16 1.718 0.795 -2.228 0.045 0.021 0.014
H17 3.432 1.569 -0.569 0.019 -0.010 -0.174
H18 2.831 1.581 1.845 2.362 1.133 2.639
H19 -3.104 -0.441 2.155 -0.004 0.028 0.004

COc1ccc(CSC(C)=O)cc1:

Energy above the relaxed shape: 0.285 eV

atom x y z Fx Fy Fz
C1 3.777 2.598 -0.530 0.011 0.012 0.006
O2 2.720 2.085 -1.314 -0.043 -0.023 0.009
C3 1.650 1.575 -0.646 0.035 0.012 -0.018
C4 1.533 1.539 0.739 -0.005 0.001 0.041
C5 0.387 0.988 1.313 0.022 0.009 0.011
C6 -0.640 0.475 0.533 0.004 -0.079 0.039
C7 -1.853 -0.133 1.168 -0.267 -0.383 -0.514
S8 -1.769 -1.975 1.292 1.903 1.471 3.806
C9 -2.441 -2.509 -0.094 -1.111 -0.914 -2.262
C10 -2.502 -4.011 -0.177 -0.136 -0.195 -0.106
O11 -2.871 -1.777 -0.954 -0.490 0.322 -1.007
C12 -0.508 0.524 -0.859 0.021 -0.001 -0.037
C13 0.622 1.067 -1.443 -0.016 0.002 0.002
H14 4.196 1.829 0.120 0.005 0.002 -0.006
H15 4.535 2.932 -1.231 -0.002 0.001 0.004
H16 3.445 3.443 0.076 0.000 -0.008 0.000
H17 2.310 1.930 1.377 -0.013 -0.001 -0.010
H18 0.304 0.964 2.393 0.001 -0.004 -0.006
H19 -2.029 0.280 2.159 0.039 -0.321 0.086
H20 -2.742 0.014 0.557 0.016 0.176 -0.009
H21 -2.382 -4.312 -1.214 0.025 0.005 -0.004
H22 -3.487 -4.330 0.165 0.019 -0.014 -0.018
H23 -1.747 -4.480 0.448 0.005 -0.049 -0.005
H24 -1.298 0.126 -1.479 -0.018 -0.019 -0.004
H25 0.731 1.111 -2.517 -0.003 -0.002 0.003

CC(=O)O/C=C(/O)CCN:

Energy above the relaxed shape: 0.145 eV

atom x y z Fx Fy Fz
C1 2.662 -1.831 2.138 0.003 0.015 -0.015
C2 2.641 -0.659 1.203 -0.022 -0.029 0.020
O3 3.602 -0.042 0.831 0.018 0.008 -0.007
O4 1.372 -0.391 0.820 0.007 0.009 -0.011
C5 1.194 0.667 -0.068 -0.051 0.023 -0.013
C6 -0.045 0.997 -0.438 0.123 -0.088 -0.008
O7 -0.211 2.067 -1.264 -0.016 0.025 -0.007
C8 -1.282 0.283 0.017 1.747 -2.005 -2.036
C9 -2.181 -0.132 -1.145 0.058 -0.115 -0.066
N10 -2.716 1.062 -1.816 -0.024 0.037 0.051
H11 3.666 -1.969 2.519 0.010 0.000 -0.001
H12 2.343 -2.724 1.604 -0.002 -0.009 -0.005
H13 1.965 -1.667 2.957 -0.007 0.004 0.011
H14 2.083 1.180 -0.393 0.008 0.002 0.008
H15 -1.103 1.988 -1.651 -0.001 0.004 -0.014
H16 -1.806 0.887 0.629 -1.873 2.164 2.182
H17 -0.997 -0.593 0.593 0.038 -0.052 -0.045
H18 -2.967 -0.797 -0.779 -0.004 0.007 0.001
H19 -1.593 -0.687 -1.876 -0.021 0.006 0.001
H20 -3.154 0.817 -2.692 -0.007 0.000 -0.019
H21 -3.429 1.495 -1.241 0.017 -0.007 -0.027